**Conformers (calculated, isolated molecules, atoms numbered as in the SMILES, hydrogens last, ±0.4 kJ/mol)**

**CC(=O)Oc1ccc(CCO)[nH]1**

conformer	shape	ΔE (kJ/mol)
1	C1-C2-O4-C5 -180°; C2-O4-C5-C6 -179°; C7-C8-C9-C10 93°; C8-C9-C10-O11 -61°; C9-C10-O11-H22 50°; hydrogen bond N12-H···O3 2.03 Å	0.00
2	C1-C2-O4-C5 179°; C2-O4-C5-C6 -172°; C7-C8-C9-C10 -94°; C8-C9-C10-O11 -60°; C9-C10-O11-H22 65°; hydrogen bond N12-H···O3 2.05 Å	2.40
3	C1-C2-O4-C5 -179°; C2-O4-C5-C6 0°; C7-C8-C9-C10 -127°; C8-C9-C10-O11 -67°; C9-C10-O11-H22 179°; hydrogen bond N12-H···O11 2.23 Å	3.94
4	C1-C2-O4-C5 179°; C2-O4-C5-C6 179°; C7-C8-C9-C10 103°; C8-C9-C10-O11 178°; C9-C10-O11-H22 177°; hydrogen bond N12-H···O3 2.03 Å	7.62

**CC(=O)Oc1ccc(CO)[nH]1**

conformer	shape	ΔE (kJ/mol)
1	C1-C2-O4-C5 -180°; C2-O4-C5-C6 179°; C7-C8-C9-O10 118°; C8-C9-O10-H19 -53°; hydrogen bond N11-H···O3 2.05 Å	0.00
2	C1-C2-O4-C5 -180°; C2-O4-C5-C6 -1°; C7-C8-C9-O10 128°; C8-C9-O10-H19 -57°	5.49
3	C1-C2-O4-C5 179°; C2-O4-C5-C6 -177°; C7-C8-C9-O10 132°; C8-C9-O10-H19 169°; hydrogen bond N11-H···O3 2.06 Å	6.16
4	C1-C2-O4-C5 -180°; C2-O4-C5-C6 -3°; C7-C8-C9-O10 -139°; C8-C9-O10-H19 -171°	11.15

**CC(=O)Oc1ccc(OC(F)(F)F)[nH]1**

conformer	shape	ΔE (kJ/mol)
1	C1-C2-O4-C5 180°; C2-O4-C5-C6 180°; C7-C8-O9-C10 0°; C8-O9-C10-F11 -60°; hydrogen bond N14-H···O3 2.03 Å	0.00
2	C1-C2-O4-C5 179°; C2-O4-C5-C6 -6°; C7-C8-O9-C10 -88°; C8-O9-C10-F11 -178°	1.86
3	C1-C2-O4-C5 180°; C2-O4-C5-C6 0°; C7-C8-O9-C10 0°; C8-O9-C10-F11 180°	7.13
4	C1-C2-O4-C5 180°; C2-O4-C5-C6 -179°; C7-C8-O9-C10 179°; C8-O9-C10-F11 61°; hydrogen bond N14-H···O3 2.00 Å	7.92
5	C1-C2-O4-C5 -2°; C2-O4-C5-C6 87°; C7-C8-O9-C10 -2°; C8-O9-C10-F11 -179°	21.17

**CC(=O)Oc1ccc(Oc2ccccc2)[nH]1**

conformer	shape	ΔE (kJ/mol)
1	C1-C2-O4-C5 -180°; C2-O4-C5-C6 -176°; C7-C8-O9-C10 99°; C8-O9-C10-C11 174°; hydrogen bond N16-H···O3 2.04 Å	0.00
2	C1-C2-O4-C5 179°; C2-O4-C5-C6 173°; C7-C8-O9-C10 98°; C8-O9-C10-C11 -3°; hydrogen bond N16-H···O3 2.05 Å	0.24
3	C1-C2-O4-C5 -179°; C2-O4-C5-C6 180°; C7-C8-O9-C10 12°; C8-O9-C10-C11 64°; hydrogen bond N16-H···O3 2.05 Å	5.76
4	C1-C2-O4-C5 180°; C2-O4-C5-C6 -5°; C7-C8-O9-C10 99°; C8-O9-C10-C11 -8°	6.69
5	C1-C2-O4-C5 -179°; C2-O4-C5-C6 0°; C7-C8-O9-C10 -2°; C8-O9-C10-C11 -90°	12.76